Bond lengths and angles, calculated (gas phase, atoms numbered as in the SMILES, hydrogens last)

C=C[C@@H](C[C@@H](C=C)N(C)C)c1ccc(C)cc1

{"bond": "C1=C2", "length_angstrom": 1.332}
{"bond": "C2-C3", "length_angstrom": 1.504}
{"bond": "C3-C4", "length_angstrom": 1.535}
{"bond": "C4-C5", "length_angstrom": 1.528}
{"bond": "C5-C6", "length_angstrom": 1.506}
{"bond": "C6=C7", "length_angstrom": 1.332}
{"bond": "C5-N8", "length_angstrom": 1.470}
{"bond": "N8-C9", "length_angstrom": 1.451}
{"bond": "N8-C10", "length_angstrom": 1.453}
{"bond": "C3-C11", "length_angstrom": 1.513}
{"bond": "C11:C12", "length_angstrom": 1.396}
{"bond": "C12:C13", "length_angstrom": 1.390}
{"bond": "C13:C14", "length_angstrom": 1.395}
{"bond": "C14-C15", "length_angstrom": 1.503}
{"bond": "C14:C16", "length_angstrom": 1.393}
{"bond": "C16:C17", "length_angstrom": 1.391}
{"bond": "C17:C11", "length_angstrom": 1.393}

{"angle": "C1-C2-C3", "value_degrees": 124.2}
{"angle": "C2-C3-C4", "value_degrees": 110.8}
{"angle": "C2-C3-C11", "value_degrees": 110.7}
{"angle": "C4-C3-C11", "value_degrees": 111.6}
{"angle": "C3-C4-C5", "value_degrees": 113.3}
{"angle": "C4-C5-C6", "value_degrees": 110.1}
{"angle": "C4-C5-N8", "value_degrees": 111.3}
{"angle": "C6-C5-N8", "value_degrees": 114.0}
{"angle": "C5-C6-C7", "value_degrees": 123.9}
{"angle": "C5-N8-C9", "value_degrees": 111.6}
{"angle": "C5-N8-C10", "value_degrees": 114.3}
{"angle": "C9-N8-C10", "value_degrees": 110.5}
{"angle": "C3-C11-C12", "value_degrees": 121.7}
{"angle": "C3-C11-C17", "value_degrees": 120.3}

C=C[C@H](C[C@@H](C=C)N(C)C)c1ccc(F)cc1

{"bond": "C1=C2", "length_angstrom": 1.332}
{"bond": "C2-C3", "length_angstrom": 1.502}
{"bond": "C3-C4", "length_angstrom": 1.536}
{"bond": "C4-C5", "length_angstrom": 1.525}
{"bond": "C5-C6", "length_angstrom": 1.509}
{"bond": "C6=C7", "length_angstrom": 1.333}
{"bond": "C5-N8", "length_angstrom": 1.471}
{"bond": "N8-C9", "length_angstrom": 1.450}
{"bond": "N8-C10", "length_angstrom": 1.452}
{"bond": "C3-C11", "length_angstrom": 1.513}
{"bond": "C11:C12", "length_angstrom": 1.396}
{"bond": "C12:C13", "length_angstrom": 1.390}
{"bond": "C13:C14", "length_angstrom": 1.383}
{"bond": "C14-F15", "length_angstrom": 1.345}
{"bond": "C14:C16", "length_angstrom": 1.381}
{"bond": "C16:C17", "length_angstrom": 1.392}
{"bond": "C17:C11", "length_angstrom": 1.393}

{"angle": "C1-C2-C3", "value_degrees": 124.0}
{"angle": "C2-C3-C4", "value_degrees": 110.1}
{"angle": "C2-C3-C11", "value_degrees": 111.7}
{"angle": "C4-C3-C11", "value_degrees": 111.2}
{"angle": "C3-C4-C5", "value_degrees": 112.8}
{"angle": "C4-C5-C6", "value_degrees": 113.4}
{"angle": "C4-C5-N8", "value_degrees": 110.7}
{"angle": "C6-C5-N8", "value_degrees": 112.9}
{"angle": "C5-C6-C7", "value_degrees": 126.6}
{"angle": "C5-N8-C9", "value_degrees": 112.6}
{"angle": "C5-N8-C10", "value_degrees": 113.5}
{"angle": "C9-N8-C10", "value_degrees": 110.9}
{"angle": "C3-C11-C12", "value_degrees": 121.3}
{"angle": "C3-C11-C17", "value_degrees": 120.3}

C=C[C@@H](C[C@@H](C=C)N(C)C)c1ccc(F)cc1

{"bond": "C1=C2", "length_angstrom": 1.333}
{"bond": "C2-C3", "length_angstrom": 1.506}
{"bond": "C3-C4", "length_angstrom": 1.530}
{"bond": "C4-C5", "length_angstrom": 1.527}
{"bond": "C5-C6", "length_angstrom": 1.506}
{"bond": "C6=C7", "length_angstrom": 1.333}
{"bond": "C5-N8", "length_angstrom": 1.471}
{"bond": "N8-C9", "length_angstrom": 1.454}
{"bond": "N8-C10", "length_angstrom": 1.452}
{"bond": "C3-C11", "length_angstrom": 1.516}
{"bond": "C11:C12", "length_angstrom": 1.396}
{"bond": "C12:C13", "length_angstrom": 1.389}
{"bond": "C13:C14", "length_angstrom": 1.384}
{"bond": "C14-F15", "length_angstrom": 1.345}
{"bond": "C14:C16", "length_angstrom": 1.381}
{"bond": "C16:C17", "length_angstrom": 1.393}
{"bond": "C17:C11", "length_angstrom": 1.393}

{"angle": "C1-C2-C3", "value_degrees": 126.5}
{"angle": "C2-C3-C4", "value_degrees": 113.2}
{"angle": "C2-C3-C11", "value_degrees": 109.7}
{"angle": "C4-C3-C11", "value_degrees": 111.6}
{"angle": "C3-C4-C5", "value_degrees": 113.0}
{"angle": "C4-C5-C6", "value_degrees": 111.4}
{"angle": "C4-C5-N8", "value_degrees": 110.2}
{"angle": "C6-C5-N8", "value_degrees": 113.7}
{"angle": "C5-C6-C7", "value_degrees": 124.1}
{"angle": "C5-N8-C9", "value_degrees": 114.3}
{"angle": "C5-N8-C10", "value_degrees": 111.5}
{"angle": "C9-N8-C10", "value_degrees": 109.8}
{"angle": "C3-C11-C12", "value_degrees": 120.3}
{"angle": "C3-C11-C17", "value_degrees": 121.1}

C=C[C@H](C[C@@H](C=C)N(C)C)c1ccco1

{"bond": "C1=C2", "length_angstrom": 1.332}
{"bond": "C2-C3", "length_angstrom": 1.507}
{"bond": "C3-C4", "length_angstrom": 1.528}
{"bond": "C4-C5", "length_angstrom": 1.528}
{"bond": "C5-C6", "length_angstrom": 1.506}
{"bond": "C6=C7", "length_angstrom": 1.332}
{"bond": "C5-N8", "length_angstrom": 1.470}
{"bond": "N8-C9", "length_angstrom": 1.451}
{"bond": "N8-C10", "length_angstrom": 1.453}
{"bond": "C3-C11", "length_angstrom": 1.492}
{"bond": "C11:C12", "length_angstrom": 1.357}
{"bond": "C12:C13", "length_angstrom": 1.434}
{"bond": "C13:C14", "length_angstrom": 1.354}
{"bond": "C14:O15", "length_angstrom": 1.361}
{"bond": "O15:C11", "length_angstrom": 1.365}

{"angle": "C1-C2-C3", "value_degrees": 126.3}
{"angle": "C2-C3-C4", "value_degrees": 113.8}
{"angle": "C2-C3-C11", "value_degrees": 110.5}
{"angle": "C4-C3-C11", "value_degrees": 111.0}
{"angle": "C3-C4-C5", "value_degrees": 112.8}
{"angle": "C4-C5-C6", "value_degrees": 110.4}
{"angle": "C4-C5-N8", "value_degrees": 111.1}
{"angle": "C6-C5-N8", "value_degrees": 114.0}
{"angle": "C5-C6-C7", "value_degrees": 123.9}
{"angle": "C5-N8-C9", "value_degrees": 111.5}
{"angle": "C5-N8-C10", "value_degrees": 114.2}
{"angle": "C9-N8-C10", "value_degrees": 110.5}
{"angle": "C3-C11-C12", "value_degrees": 133.3}
{"angle": "C3-C11-O15", "value_degrees": 116.8}

C=C[C@@H](C[C@@H](C=C)N(C)C)c1ccco1

{"bond": "C1=C2", "length_angstrom": 1.331}
{"bond": "C2-C3", "length_angstrom": 1.500}
{"bond": "C3-C4", "length_angstrom": 1.537}
{"bond": "C4-C5", "length_angstrom": 1.528}
{"bond": "C5-C6", "length_angstrom": 1.506}
{"bond": "C6=C7", "length_angstrom": 1.332}
{"bond": "C5-N8", "length_angstrom": 1.470}
{"bond": "N8-C9", "length_angstrom": 1.451}
{"bond": "N8-C10", "length_angstrom": 1.453}
{"bond": "C3-C11", "length_angstrom": 1.492}
{"bond": "C11:C12", "length_angstrom": 1.358}
{"bond": "C12:C13", "length_angstrom": 1.434}
{"bond": "C13:C14", "length_angstrom": 1.353}
{"bond": "C14:O15", "length_angstrom": 1.362}
{"bond": "O15:C11", "length_angstrom": 1.366}

{"angle": "C1-C2-C3", "value_degrees": 124.1}
{"angle": "C2-C3-C4", "value_degrees": 110.6}
{"angle": "C2-C3-C11", "value_degrees": 110.6}
{"angle": "C4-C3-C11", "value_degrees": 110.6}
{"angle": "C3-C4-C5", "value_degrees": 113.0}
{"angle": "C4-C5-C6", "value_degrees": 110.1}
{"angle": "C4-C5-N8", "value_degrees": 111.1}
{"angle": "C6-C5-N8", "value_degrees": 114.1}
{"angle": "C5-C6-C7", "value_degrees": 123.9}
{"angle": "C5-N8-C9", "value_degrees": 111.6}
{"angle": "C5-N8-C10", "value_degrees": 114.3}
{"angle": "C9-N8-C10", "value_degrees": 110.4}
{"angle": "C3-C11-C12", "value_degrees": 134.0}
{"angle": "C3-C11-O15", "value_degrees": 116.1}

C=C[C@H](C[C@@H](C=C)P(C)C)C(C)=O

{"bond": "C1=C2", "length_angstrom": 1.332}
{"bond": "C2-C3", "length_angstrom": 1.504}
{"bond": "C3-C4", "length_angstrom": 1.531}
{"bond": "C4-C5", "length_angstrom": 1.533}
{"bond": "C5-C6", "length_angstrom": 1.495}
{"bond": "C6=C7", "length_angstrom": 1.334}
{"bond": "C5-P8", "length_angstrom": 1.864}
{"bond": "P8-C9", "length_angstrom": 1.836}
{"bond": "P8-C10", "length_angstrom": 1.840}
{"bond": "C3-C11", "length_angstrom": 1.530}
{"bond": "C11-C12", "length_angstrom": 1.503}
{"bond": "C11=O13", "length_angstrom": 1.211}

{"angle": "C1-C2-C3", "value_degrees": 124.4}
{"angle": "C2-C3-C4", "value_degrees": 111.0}
{"angle": "C2-C3-C11", "value_degrees": 106.1}
{"angle": "C4-C3-C11", "value_degrees": 112.2}
{"angle": "C3-C4-C5", "value_degrees": 112.9}
{"angle": "C4-C5-C6", "value_degrees": 112.1}
{"angle": "C4-C5-P8", "value_degrees": 109.9}
{"angle": "C6-C5-P8", "value_degrees": 108.9}
{"angle": "C5-C6-C7", "value_degrees": 124.4}
{"angle": "C5-P8-C9", "value_degrees": 99.0}
{"angle": "C5-P8-C10", "value_degrees": 99.5}
{"angle": "C9-P8-C10", "value_degrees": 98.2}
{"angle": "C3-C11-C12", "value_degrees": 116.3}
{"angle": "C3-C11-O13", "value_degrees": 121.1}